## Calculated enthalpies of isomers (gas phase, 298.15 K, ±0.011 eV)

### C13H21FN2O3

isomer: enthalpy above the lowest of these (eV)
- CC(=O)N[C@@H]1[C@@H](N)[C@H]2OCC[C@@H]2C[C@H](F)[C@@H]1C(C)=O: 0.011
- CC(=O)N[C@@H]1[C@@H](N)[C@H]2OCC[C@H]2C[C@H](F)[C@H]1C(C)=O: 0.072
- CC(=O)N[C@@H]1[C@@H](N)[C@@H]2OCC[C@H]2C[C@@H](F)[C@H]1C(C)=O: 0.035
- CC(=O)N[C@@H]1[C@@H](N)[C@H]2OCC[C@H]2C[C@H](F)[C@@H]1C(C)=O: 0.000

### C6H9NO3S

- O=[N+]([O-])[C@@H]1CC[C@@H]2OCS[C@@H]21: 0.111
- O=[N+]([O-])[C@@H]1CC[C@H]2OCS[C@@H]12: 0.000
- O=[N+]([O-])[C@@H]1CC[C@H]2OCS[C@H]12: 0.550
- O=[N+]([O-])[C@@H]1CC[C@@H]2OCS[C@H]21: 0.529